Electron affinities of radicals (computed, gas phase, 298.15 K, ±0.02 eV)

radical: anion; electron affinity (eV)
- CC([CH]C(N)=O)N(C)C: CC([CH-]C(N)=O)N(C)C; 1.651
- CC(CC([NH])=O)N(C)C: CC(CC([NH-])=O)N(C)C; 2.896
- C=Cc1cccc(S(=O)(=O)[N]CC(F)(F)F)c1: C=Cc1cccc(S(=O)(=O)[N-]CC(F)(F)F)c1; 3.624
- [CH2]C(=O)NCS(=O)(=O)NCF: [CH2-]C(=O)NCS(=O)(=O)NCF; 2.456
- CC(=O)[N]CS(=O)(=O)NCF: CC(=O)[N-]CS(=O)(=O)NCF; 3.664
- CC(=O)N[CH]S(=O)(=O)NCF: CC(=O)N[CH-]S(=O)(=O)NCF; 2.316
- CC(=O)NCS(=O)(=O)[N]CF: CC(=O)NCS(=O)(=O)[N-]CF; 3.981